Tautomeric equilibria (calculated, isolated molecules, 298.15 K, machine-learned potential, ±1.5 kJ/mol)

{"tautomer_a": "COC(O)=CSCF", "tautomer_b": "COC(=O)CSCF", "delta_h_a_to_b_kj_per_mol": -99, "delta_g_a_to_b_kj_per_mol": -99}